## Conformers, computed (isolated molecules, atoms numbered as in the SMILES, hydrogens last, from a machine-learned potential, ±0.004 eV)

### c1cnc(C[C@@H]2SCCCC[C@@H]3CNCSC[C@H]32)cn1

conformer,shape,relative energy (eV)
1,N3-C4-C5-C6 68°; C4-C5-C6-S7 62°,0.000
2,N3-C4-C5-C6 110°; C4-C5-C6-S7 -47°,0.041
3,N3-C4-C5-C6 109°; C4-C5-C6-S7 -56°,0.068
4,N3-C4-C5-C6 -113°; C4-C5-C6-S7 -141°,0.092
5,N3-C4-C5-C6 -64°; C4-C5-C6-S7 -66°,0.096

### c1cnc(C[C@@H]2SCCCC[C@H]3CNCSC[C@@H]32)cn1

conformer,shape,relative energy (eV)
1,N3-C4-C5-C6 91°; C4-C5-C6-S7 65°,0.000
2,N3-C4-C5-C6 107°; C4-C5-C6-S7 -48°,0.052
3,N3-C4-C5-C6 -70°; C4-C5-C6-S7 -67°,0.054
4,N3-C4-C5-C6 51°; C4-C5-C6-S7 -174°,0.110
5,N3-C4-C5-C6 -116°; C4-C5-C6-S7 -158°,0.127

### c1cnc(CC[C@@H]2CCCc3scnc3N2)nn1

conformer,shape,relative energy (eV)
1,N3-C4-C5-C6 104°; C4-C5-C6-C7 -76°; C5-C6-C7-C8 -163°,0.000
2,N3-C4-C5-C6 64°; C4-C5-C6-C7 59°; C5-C6-C7-C8 52°,0.018
3,N3-C4-C5-C6 -72°; C4-C5-C6-C7 171°; C5-C6-C7-C8 59°,0.067
4,N3-C4-C5-C6 67°; C4-C5-C6-C7 54°; C5-C6-C7-C8 179°,0.073
5,N3-C4-C5-C6 104°; C4-C5-C6-C7 -57°; C5-C6-C7-C8 -65°,0.075

### c1cnc(CCCc2ccc3c(c2)CCC3)cn1

conformer,shape,relative energy (eV)
1,N3-C4-C5-C6 58°; C4-C5-C6-C7 83°; C5-C6-C7-C8 -54°; C6-C7-C8-C9 115°,0.000
2,N3-C4-C5-C6 55°; C4-C5-C6-C7 61°; C5-C6-C7-C8 57°; C6-C7-C8-C9 65°,0.024
3,N3-C4-C5-C6 54°; C4-C5-C6-C7 59°; C5-C6-C7-C8 56°; C6-C7-C8-C9 66°,0.028
4,N3-C4-C5-C6 57°; C4-C5-C6-C7 61°; C5-C6-C7-C8 58°; C6-C7-C8-C9 -112°,0.029
5,N3-C4-C5-C6 -96°; C4-C5-C6-C7 69°; C5-C6-C7-C8 68°; C6-C7-C8-C9 -97°,0.063

### c1cnc(CCCc2cnsn2)cn1

conformer,shape,relative energy (eV)
1,N3-C4-C5-C6 -59°; C4-C5-C6-C7 -80°; C5-C6-C7-C8 58°; C6-C7-C8-C9 60°,0.000
2,N3-C4-C5-C6 90°; C4-C5-C6-C7 -67°; C5-C6-C7-C8 -65°; C6-C7-C8-C9 100°,0.013
3,N3-C4-C5-C6 58°; C4-C5-C6-C7 57°; C5-C6-C7-C8 58°; C6-C7-C8-C9 -119°,0.016
4,N3-C4-C5-C6 62°; C4-C5-C6-C7 64°; C5-C6-C7-C8 65°; C6-C7-C8-C9 89°,0.019
5,N3-C4-C5-C6 113°; C4-C5-C6-C7 -54°; C5-C6-C7-C8 80°; C6-C7-C8-C9 -123°,0.025

### c1cnc(CCCc2ncco2)cn1

conformer,shape,relative energy (eV)
1,N3-C4-C5-C6 -74°; C4-C5-C6-C7 -67°; C5-C6-C7-C8 -64°; C6-C7-C8-N9 95°,0.000
2,N3-C4-C5-C6 58°; C4-C5-C6-C7 82°; C5-C6-C7-C8 -56°; C6-C7-C8-N9 114°,0.014
3,N3-C4-C5-C6 -68°; C4-C5-C6-C7 -54°; C5-C6-C7-C8 -60°; C6-C7-C8-N9 -20°,0.018
4,N3-C4-C5-C6 78°; C4-C5-C6-C7 180°; C5-C6-C7-C8 -69°; C6-C7-C8-N9 -10°,0.030